# Vibrations of C[C@]1(N(CC(=O)O)c2c(C(F)F)cnnc2S)CCOC[C@H](F)C1, C14H18F3N3O3S (computed, isolated molecules, harmonic)

Frequencies (harmonic, cm-1): 29, 41, 44, 48, 55, 61, 64, 109, 115, 147, 159, 165, 178, 190, 208, 239, 250, 270, 288, 294, 304, 306, 314, 341, 348, 387, 399, 410, 427, 450, 463, 492, 509, 523, 547, 572, 598, 618, 621, 653, 664, 716, 749, 780, 795, 825, 834, 870, 894, 897, 909, 914, 932, 950, 959, 971, 982, 1013, 1042, 1056, 1081, 1089, 1102, 1125, 1134, 1136, 1166, 1172, 1181, 1188, 1200, 1213, 1247, 1288, 1298, 1312, 1324, 1330, 1332, 1341, 1349, 1361, 1384, 1389, 1391, 1403, 1410, 1416, 1426, 1430, 1435, 1444, 1465, 1475, 1481, 1491, 1504, 1513, 1518, 1582, 1605, 1824, 2703, 3011, 3013, 3033, 3037, 3038, 3059, 3062, 3094, 3102, 3103, 3106, 3118, 3138, 3159, 3184, 3217, 3771
Zero-point energy: 8.833 eV
Entropy at 298.15 K (vibrations below 60 cm^-1 counted as 60): 666.2 J/(mol K)
Rotational constants (GHz): 0.284, 0.184, 0.172